Electron affinities of radicals (computed, isolated molecules, 298.15 K, machine-learned potential, ±0.02 eV):

| radical | anion | electron affinity (eV) |
| --- | --- | --- |
| CO[CH]C(=O)Nc1cccc(C(F)(F)F)c1 | CO[CH-]C(=O)Nc1cccc(C(F)(F)F)c1 | 1.741 |
| COCC(=O)[N]c1cccc(C(F)(F)F)c1 | COCC(=O)[N-]c1cccc(C(F)(F)F)c1 | 3.223 |
| [CH2]S(=O)(=O)CC(=S)Br | [CH2-]S(=O)(=O)CC(=S)Br | 2.898 |
| CS(=O)(=O)[CH]C(=S)Br | CS(=O)(=O)[CH-]C(=S)Br | 3.663 |